Effects of one substituent (computed, gas phase, 298.15 K, ±2 kJ/mol)

Bond dissociation enthalpy

substituent	molecule	product	bond dissociation enthalpy (kJ/mol)
formyl	O=CCNC(=O)OCC=O	O=C[CH]OC(=O)NCC=O + [H]	372
cyano	N#CCOC(=O)NCC=O	N#C[CH]OC(=O)NCC=O + [H]	377
acetyl	CC(=O)COC(=O)NCC=O	CC(=O)[CH]OC(=O)NCC=O + [H]	377
carbamoyl	NC(=O)COC(=O)NCC=O	NC(=O)[CH]OC(=O)NCC=O + [H]	389
methyl	CCOC(=O)NCC=O	C[CH]OC(=O)NCC=O + [H]	409
ethyl	CCCOC(=O)NCC=O	CC[CH]OC(=O)NCC=O + [H]	410
hydroxy	O=CCNC(=O)OCO	O=CCNC(=O)O[CH]O + [H]	410
aminomethyl	NCCOC(=O)NCC=O	NC[CH]OC(=O)NCC=O + [H]	410
isopropyl	CC(C)COC(=O)NCC=O	CC(C)[CH]OC(=O)NCC=O + [H]	412
trifluoromethyl	O=CCNC(=O)OCC(F)(F)F	O=CCNC(=O)O[CH]C(F)(F)F + [H]	416
hydroxymethyl	O=CCNC(=O)OCCO	O=CCNC(=O)O[CH]CO + [H]	418
fluoro	O=CCNC(=O)OCF	O=CCNC(=O)O[CH]F + [H]	422

substituent	molecule	product	bond dissociation enthalpy (kJ/mol)
mercapto	O=C(NCS)c1cccc(Cc2ccccc2)c1	O=C([N]CS)c1cccc(Cc2ccccc2)c1 + [H]	444
H	CNC(=O)c1cccc(Cc2ccccc2)c1	C[N]C(=O)c1cccc(Cc2ccccc2)c1 + [H]	444
amino	NCNC(=O)c1cccc(Cc2ccccc2)c1	NC[N]C(=O)c1cccc(Cc2ccccc2)c1 + [H]	446
methyl	CCNC(=O)c1cccc(Cc2ccccc2)c1	CC[N]C(=O)c1cccc(Cc2ccccc2)c1 + [H]	447
bromo	O=C(NCBr)c1cccc(Cc2ccccc2)c1	O=C([N]CBr)c1cccc(Cc2ccccc2)c1 + [H]	448
hydroxy	O=C(NCO)c1cccc(Cc2ccccc2)c1	O=C([N]CO)c1cccc(Cc2ccccc2)c1 + [H]	451
fluoro	O=C(NCF)c1cccc(Cc2ccccc2)c1	O=C([N]CF)c1cccc(Cc2ccccc2)c1 + [H]	454
chloro	O=C(NCCl)c1cccc(Cc2ccccc2)c1	O=C([N]CCl)c1cccc(Cc2ccccc2)c1 + [H]	456

Deprotonation enthalpy

substituent	molecule	product	deprotonation enthalpy (kJ/mol)
fluoro	NC(=O)CSSCF	NC(=O)[CH-]SSCF	1440
formyl	NC(=O)CSSCC=O	NC(=O)[CH-]SSCC=O	1444
silyl	NC(=O)CSSC[SiH3]	NC(=O)[CH-]SSC[SiH3]	1445
methoxymethyl	COCCSSCC(N)=O	COCCSS[CH-]C(N)=O	1451
amino	NCSSCC(N)=O	NCSS[CH-]C(N)=O	1464
H	CSSCC(N)=O	CSS[CH-]C(N)=O	1465